## Bond lengths and angles (calculated, isolated molecules, atoms numbered as in the SMILES, hydrogens last)

### Cc1csc(-c2ccccc2)n1

bond,length (Å)
C1-C2,1.492
C2:C3,1.364
C3:S4,1.712
S4:C5,1.733
C5-C6,1.467
C6:C7,1.396
C7:C8,1.389
C8:C9,1.391
C9:C10,1.392
C10:C11,1.388
C5:N12,1.305
N12:C2,1.374
C11:C6,1.397

angle,value (degrees)
C1-C2-C3,126.2
C1-C2-N12,119.1
C3-C2-N12,114.7
C2-C3-S4,110.4
C3-S4-C5,89.4
S4-C5-C6,122.3
S4-C5-N12,114.0
C6-C5-N12,123.7
C5-C6-C7,121.5
C5-C6-C11,119.2
C7-C6-C11,119.3
C6-C7-C8,120.4
C7-C8-C9,120.1
C8-C9-C10,119.7

### Cc1csc(C(=O)O)n1

bond,length (Å)
C1-C2,1.491
C2:C3,1.369
C3:S4,1.708
S4:C5,1.708
C5-C6,1.487
C6=O7,1.199
C6-O8,1.336
C5:N9,1.306
N9:C2,1.372

angle,value (degrees)
C1-C2-C3,126.5
C1-C2-N9,119.7
C3-C2-N9,113.8
C2-C3-S4,111.2
C3-S4-C5,88.6
S4-C5-C6,122.2
S4-C5-N9,115.7
C6-C5-N9,122.1
C5-C6-O7,123.2
C5-C6-O8,113.3
O7-C6-O8,123.5
C5-N9-C2,110.7

### Cc1csc(CO)n1

bond,length (Å)
C1-C2,1.491
C2:C3,1.361
C3:S4,1.717
S4:C5,1.722
C5-C6,1.502
C6-O7,1.404
C5:N8,1.299
N8:C2,1.381

angle,value (degrees)
C1-C2-C3,126.5
C1-C2-N8,119.3
C3-C2-N8,114.3
C2-C3-S4,110.5
C3-S4-C5,89.2
S4-C5-C6,123.9
S4-C5-N8,114.7
C6-C5-N8,121.4
C5-C6-O7,110.7
C5-N8-C2,111.4

### Cc1csc(Cc2ccccc2)n1

bond,length (Å)
C1-C2,1.491
C2:C3,1.363
C3:S4,1.713
S4:C5,1.728
C5-C6,1.497
C6-C7,1.511
C7:C8,1.396
C8:C9,1.388
C9:C10,1.393
C10:C11,1.389
C11:C12,1.392
C5:N13,1.302
N13:C2,1.379
C12:C7,1.392

angle,value (degrees)
C1-C2-C3,126.2
C1-C2-N13,119.1
C3-C2-N13,114.7
C2-C3-S4,110.3
C3-S4-C5,89.4
S4-C5-C6,121.7
S4-C5-N13,114.4
C6-C5-N13,123.8
C5-C6-C7,112.0
C6-C7-C8,120.0
C6-C7-C12,120.9
C8-C7-C12,119.1
C7-C8-C9,120.4
C8-C9-C10,120.2

### Cc1nc(C#N)cs1

bond,length (Å)
C1-C2,1.491
C2:N3,1.300
N3:C4,1.376
C4-C5,1.430
C5#N6,1.158
C4:C7,1.365
C7:S8,1.705
S8:C2,1.736

angle,value (degrees)
C1-C2-N3,123.9
C1-C2-S8,121.7
N3-C2-S8,114.4
C2-N3-C4,110.3
N3-C4-C5,120.0
N3-C4-C7,116.2
C5-C4-C7,123.8
C4-C5-N6,178.3
C4-C7-S8,109.2
C7-S8-C2,89.9